Reaction energies (computed, gas phase, 298.15 K, ±3 kJ/mol):

reaction,type,reaction enthalpy (kJ/mol)
FC1CN(Br)CCO1 + ClCl ⇌ FC1(Cl)CN(Br)CCO1 + Cl,chlorination of a saturated carbon,-136.9
FC1CN(Cl)CCO1 + ClCl ⇌ FC1CN(Cl)C(Cl)CO1 + Cl,chlorination of a saturated carbon,-109.1